# Calculated enthalpies of isomers (isolated molecules, 298.15 K, ±3 kJ/mol)

## C6H10N2OS

isomer                       ΔH relative to the lowest isomer listed (kJ/mol)
C=C[C@@](N)(C#N)C[S@@](C)=O  154.8
CCOc1sncc1CN                 67.6
CNc1nscc1CCO                 17.0
CC(=O)NC(=S)NC1CC1           0.0

## C17H29NS

isomer                                                ΔH relative to the lowest isomer listed (kJ/mol)
C(=N\C1CCCCCCC1)/[C@@H]1CS[C@@H]2CCCC[C@H]12          0.0
CS[C@@H]1CC[C@H]2C[C@@H](/C=C/[C@H]3CCNC3)CCC[C@H]21  51.2